Relaxed molecules, calculated positions (Å). Atoms in the order of the SMILES, hydrogens last

atom x y z
C1 -1.325 2.113 0.808
C2 -0.272 1.388 0.438
C3 -0.331 -0.051 0.076
C4 0.347 -0.551 -1.235
C5 0.969 -1.753 -0.479
C6 0.605 -1.030 0.814
O7 0.996 -1.096 1.943
H8 -2.314 1.678 0.861
H9 -1.225 3.157 1.071
H10 0.709 1.851 0.399
H11 -1.354 -0.429 0.149
H12 1.106 0.149 -1.576
H13 -0.325 -0.784 -2.055
H14 0.390 -2.670 -0.588
H15 2.023 -1.973 -0.625

SMILES: C=C[C@H]1CCC1=O

atom x y z
O1 1.518 0.160 -2.465
C2 0.944 0.067 -1.391
C3 1.674 -0.389 -0.187
C4 1.056 -0.493 0.996
C5 -0.373 -0.158 1.150
O6 -0.922 -0.254 2.232
C7 -1.117 0.300 -0.068
S8 -2.801 0.684 0.126
C9 -0.478 0.400 -1.252
H10 2.718 -0.628 -0.322
H11 1.558 -0.821 1.895
H12 -2.798 0.405 1.438
H13 -0.979 0.727 -2.152

SMILES: O=C1C=CC(=O)C(S)=C1

atom x y z
C1 -0.871 -1.157 -2.742
C2 -1.323 -1.153 -1.490
C3 -0.585 -1.729 -0.324
C4 -0.269 -0.664 0.732
C5 0.731 0.369 0.237
C6 0.941 1.468 1.235
C7 1.098 2.859 0.819
O8 -0.143 2.394 1.357
N9 0.361 -1.395 1.868
O10 -0.380 -1.559 2.807
H11 -1.450 -0.734 -3.550
H12 0.089 -1.592 -2.991
H13 -2.289 -0.707 -1.275
H14 -1.194 -2.503 0.150
H15 0.344 -2.196 -0.657
H16 -1.186 -0.193 1.091
H17 1.681 -0.130 0.028
H18 0.363 0.797 -0.696
H19 1.368 1.178 2.190
H20 1.076 3.093 -0.238
H21 1.637 3.552 1.450

SMILES: C=CC[C@H](C[C@H]1CO1)N=O

atom x y z
C1 1.758 -0.413 -0.392
N2 0.734 0.298 0.344
C3 -0.412 0.646 -0.308
C4 -0.664 0.481 -1.618
C5 -1.910 0.990 -2.227
F6 -2.752 1.526 -1.330
F7 -1.677 1.940 -3.151
F8 -2.588 0.020 -2.865
C9 0.670 0.117 1.779
C10 0.096 -1.211 2.217
F11 0.946 -2.238 1.828
H12 1.418 -1.397 -0.725
H13 2.046 0.173 -1.265
H14 2.627 -0.545 0.246
H15 -1.156 1.122 0.316
H16 0.017 -0.005 -2.300
H17 1.672 0.228 2.190
H18 0.050 0.911 2.200
H19 0.000 -1.251 3.302
H20 -0.874 -1.394 1.753

SMILES: CN(/C=C/C(F)(F)F)CCF